# Conformers, computed (isolated molecules, atoms numbered as in the SMILES, hydrogens last, machine-learned potential, ±0.1 kcal/mol)

## CC(=O)Oc1cc(N)cc(C(C)(C)C)c1

{"conformer": "1", "shape": "C1-C2-O4-C5 180°; C2-O4-C5-C6 -64°; C6-C7-N8-H20 156°; C9-C10-C11-C12 -61°", "delta_e_kcal_per_mol": 0.00}
{"conformer": "2", "shape": "C1-C2-O4-C5 -180°; C2-O4-C5-C6 -117°; C6-C7-N8-H20 27°; C9-C10-C11-C12 -119°", "delta_e_kcal_per_mol": 0.04}
{"conformer": "3", "shape": "C1-C2-O4-C5 179°; C2-O4-C5-C6 64°; C6-C7-N8-H20 26°; C9-C10-C11-C12 180°", "delta_e_kcal_per_mol": 0.30}
{"conformer": "4", "shape": "C1-C2-O4-C5 -1°; C2-O4-C5-C6 97°; C6-C7-N8-H20 157°; C9-C10-C11-C12 -118°", "delta_e_kcal_per_mol": 3.13}
{"conformer": "5", "shape": "C1-C2-O4-C5 0°; C2-O4-C5-C6 -92°; C6-C7-N8-H20 -27°; C9-C10-C11-C12 -178°", "delta_e_kcal_per_mol": 3.22}

## O=[N+]([O-])C1CCN([N+](=O)[O-])CC1

{"conformer": "1", "shape": "O1-N2-C4-C5 169°; C6-N7-N8-O9 24°", "delta_e_kcal_per_mol": 0.00}
{"conformer": "2", "shape": "O1-N2-C4-C5 -61°; C6-N7-N8-O9 -159°", "delta_e_kcal_per_mol": 0.04}
{"conformer": "3", "shape": "O1-N2-C4-C5 -42°; C6-N7-N8-O9 -160°", "delta_e_kcal_per_mol": 3.68}
{"conformer": "4", "shape": "O1-N2-C4-C5 -74°; C6-N7-N8-O9 -19°", "delta_e_kcal_per_mol": 4.66}

## C=C[C@H](CC#N)S/C=C/B(O)O

{"conformer": "1", "shape": "C1-C2-C3-C4 -123°; C2-C3-C4-C5 64°; C2-C3-S7-C8 -62°; C3-S7-C8-C9 -174°; C8-C9-B10-O11 178°", "delta_e_kcal_per_mol": 0.00}
{"conformer": "2", "shape": "C1-C2-C3-C4 -111°; C2-C3-C4-C5 63°; C2-C3-S7-C8 -74°; C3-S7-C8-C9 -3°; C8-C9-B10-O11 0°", "delta_e_kcal_per_mol": 0.07}
{"conformer": "3", "shape": "C1-C2-C3-C4 -122°; C2-C3-C4-C5 64°; C2-C3-S7-C8 -62°; C3-S7-C8-C9 -165°; C8-C9-B10-O11 6°", "delta_e_kcal_per_mol": 1.00}